Relaxed molecules, computed positions (Å). Atoms in the order of the SMILES, hydrogens last

CC(=O)C[C@H](O)/C=C/C(=O)[SiH3]

atom,x (Å),y (Å),z (Å)
C1,-0.982,-1.583,3.481
C2,0.091,-1.452,2.438
O3,1.146,-2.048,2.525
C4,-0.209,-0.539,1.268
C5,0.836,-0.637,0.158
O6,2.113,-0.254,0.627
C7,0.486,0.288,-0.962
C8,-0.135,-0.084,-2.086
C9,-0.512,0.879,-3.139
O10,-1.117,0.497,-4.132
Si11,-0.084,2.750,-3.005
H12,-0.611,-2.152,4.328
H13,-1.317,-0.598,3.805
H14,-1.845,-2.090,3.049
H15,-0.255,0.487,1.644
H16,-1.203,-0.776,0.881
H17,0.855,-1.666,-0.214
H18,2.335,-0.883,1.323
H19,0.756,1.327,-0.795
H20,-0.398,-1.120,-2.275
H21,1.371,2.935,-2.835
H22,-0.769,3.336,-1.835
H23,-0.552,3.378,-4.247

Bonds of each atom but hydrogen, with their lengths:
C1: C2 1.502, H12 1.086, H13 1.090, H14 1.090
C2: C1 1.502, O3 1.215, C4 1.514
O3: C2 1.215
C4: C2 1.514, C5 1.528, H15 1.094, H16 1.093
C5: C4 1.528, O6 1.413, C7 1.494, H17 1.094
O6: C5 1.413, H18 0.964
C7: C5 1.494, C8 1.337, H19 1.086
C8: C7 1.337, C9 1.476, H20 1.085
C9: C8 1.476, O10 1.224, Si11 1.924
O10: C9 1.224
Si11: C9 1.924, H21 1.477, H22 1.477, H23 1.468

Double bonds: C2=O3, C7=C8, C9=O10

O=C(O)N(c1ccccc1)c1ccc(F)cc1

atom,x (Å),y (Å),z (Å)
O1,2.005,0.670,2.490
C2,0.886,0.326,2.194
O3,-0.066,0.068,3.120
N4,0.408,0.144,0.923
C5,1.262,0.304,-0.209
C6,2.590,-0.117,-0.185
C7,3.376,0.033,-1.321
C8,2.852,0.588,-2.482
C9,1.525,0.998,-2.502
C10,0.731,0.860,-1.370
C11,-0.960,-0.199,0.687
C12,-1.979,0.695,0.992
C13,-3.302,0.358,0.739
C14,-3.572,-0.870,0.165
F15,-4.848,-1.198,-0.089
C16,-2.575,-1.772,-0.162
C17,-1.257,-1.427,0.107
H18,0.373,0.215,3.965
H19,3.006,-0.541,0.715
H20,4.407,-0.293,-1.294
H21,3.470,0.697,-3.362
H22,1.101,1.431,-3.397
H23,-0.302,1.179,-1.389
H24,-1.734,1.649,1.439
H25,-4.112,1.032,0.973
H26,-2.834,-2.720,-0.608
H27,-0.454,-2.108,-0.136

Bonds of each atom but hydrogen, with their lengths:
O1: C2 1.208
C2: O1 1.208, O3 1.353, N4 1.370
O3: C2 1.353, H18 0.964
N4: C2 1.370, C5 1.427, C11 1.430
C5: N4 1.427, C6 1.393, C10 1.392
C6: C5 1.393, C7 1.390, H19 1.078
C7: C6 1.390, C8 1.389, H20 1.082
C8: C7 1.389, C9 1.389, H21 1.081
C9: C8 1.389, C10 1.390, H22 1.081
C10: C5 1.392, C9 1.390, H23 1.081
C11: N4 1.430, C12 1.389, C17 1.390
C12: C11 1.389, C13 1.388, H24 1.082
C13: C12 1.388, C14 1.382, H25 1.079
C14: C13 1.382, F15 1.342, C16 1.384
F15: C14 1.342
C16: C14 1.384, C17 1.389, H26 1.079
C17: C11 1.390, C16 1.389, H27 1.081

Double bond: O1=C2
Aromatic bonds: C5:C6, C5:C10, C6:C7, C7:C8, C8:C9, C9:C10, C11:C12, C11:C17, C12:C13, C13:C14, C14:C16, C16:C17

COC(=O)CC(=O)[C@H]1CO1

atom,x (Å),y (Å),z (Å)
C1,-1.113,2.178,1.688
O2,-1.366,1.385,0.521
C3,-0.266,0.970,-0.113
O4,0.856,1.238,0.240
C5,-0.607,0.181,-1.349
C6,0.435,-0.862,-1.696
O7,1.005,-0.876,-2.761
C8,0.670,-1.965,-0.706
C9,1.416,-1.748,0.537
O10,-0.011,-1.864,0.541
H11,-0.572,3.081,1.420
H12,-2.090,2.418,2.092
H13,-0.529,1.608,2.406
H14,-1.571,-0.306,-1.202
H15,-0.681,0.869,-2.189
H16,0.691,-2.952,-1.153
H17,1.796,-0.762,0.760
H18,1.938,-2.592,0.967

Bonds of each atom but hydrogen, with their lengths:
C1: O2 1.433, H11 1.086, H12 1.084, H13 1.087
O2: C1 1.433, C3 1.336
C3: O2 1.336, O4 1.206, C5 1.505
O4: C3 1.206
C5: C3 1.505, C6 1.515, H14 1.090, H15 1.088
C6: C5 1.515, O7 1.208, C8 1.501
O7: C6 1.208
C8: C6 1.501, C9 1.466, O10 1.424, H16 1.084
C9: C8 1.466, O10 1.432, H17 1.080, H18 1.082
O10: C8 1.424, C9 1.432

Double bonds: C3=O4, C6=O7

C[C@H](OO)[S@@](C)=O

atom,x (Å),y (Å),z (Å)
C1,-0.679,0.730,-1.468
C2,-0.045,-0.460,-0.788
O3,-1.025,-1.118,-0.037
O4,-0.578,-2.481,0.193
S5,1.355,0.023,0.310
C6,0.430,1.083,1.418
O7,1.645,-1.215,1.100
H8,-1.334,0.383,-2.264
H9,-1.273,1.304,-0.760
H10,0.085,1.376,-1.898
H11,0.406,-1.157,-1.496
H12,0.195,-2.311,0.767
H13,-0.467,0.556,1.735
H14,0.194,2.023,0.924
H15,1.089,1.265,2.264

Bonds of each atom but hydrogen, with their lengths:
C1: C2 1.510, H8 1.088, H9 1.088, H10 1.089
C2: C1 1.510, O3 1.399, S5 1.844, H11 1.091
O3: C2 1.399, O4 1.453
O4: O3 1.453, H12 0.978
S5: C2 1.844, C6 1.791, O7 1.497
C6: S5 1.791, H13 1.088, H14 1.088, H15 1.088
O7: S5 1.497

Double bond: S5=O7

CN(C)/C=C/C=C\O

atom,x (Å),y (Å),z (Å)
C1,-1.156,-2.300,1.044
N2,-1.038,-1.198,0.108
C3,-2.087,-0.213,0.215
C4,0.245,-0.727,-0.091
C5,0.617,0.544,-0.352
C6,1.997,0.891,-0.632
C7,2.461,2.119,-0.904
O8,1.725,3.265,-0.981
H9,-0.378,-3.032,0.839
H10,-1.060,-1.975,2.086
H11,-2.124,-2.782,0.917
H12,-3.043,-0.722,0.309
H13,-1.952,0.449,1.081
H14,-2.111,0.399,-0.685
H15,1.003,-1.501,-0.058
H16,-0.137,1.321,-0.359
H17,2.729,0.095,-0.616
H18,3.506,2.310,-1.095
H19,0.801,3.056,-0.825

Bonds of each atom but hydrogen, with their lengths:
C1: N2 1.451, H9 1.088, H10 1.096, H11 1.089
N2: C1 1.451, C3 1.443, C4 1.381
C3: N2 1.443, H12 1.087, H13 1.098, H14 1.089
C4: N2 1.381, C5 1.350, H15 1.084
C5: C4 1.350, C6 1.450, H16 1.083
C6: C5 1.450, C7 1.341, H17 1.082
C7: C6 1.341, O8 1.364, H18 1.079
O8: C7 1.364, H19 0.960

Double bonds: C4=C5, C6=C7

C=C[C@H](C[C@@H](C=C)B(O)O)OC

atom,x (Å),y (Å),z (Å)
C1,0.113,2.924,0.904
C2,0.180,1.594,0.901
C3,1.091,0.815,0.001
C4,0.348,0.013,-1.067
C5,-0.964,-0.694,-0.674
C6,-1.559,-1.292,-1.920
C7,-2.703,-0.905,-2.482
B8,-0.913,-1.800,0.476
O9,0.128,-2.032,1.312
O10,-2.042,-2.553,0.634
O11,1.901,-0.099,0.748
C12,2.789,0.544,1.646
H13,0.743,3.517,0.253
H14,-0.577,3.454,1.545
H15,-0.453,1.014,1.565
H16,1.767,1.514,-0.505
H17,0.109,0.713,-1.871
H18,1.058,-0.707,-1.481
H19,-1.669,0.069,-0.328
H20,-0.991,-2.091,-2.387
H21,-3.076,-1.377,-3.379
H22,-3.301,-0.115,-2.046
H23,0.878,-1.432,1.172
H24,-1.937,-3.172,1.360
H25,3.426,1.248,1.106
H26,3.404,-0.232,2.090
H27,2.251,1.081,2.428

Bonds of each atom but hydrogen, with their lengths:
C1: C2 1.332, H13 1.083, H14 1.081
C2: C1 1.332, C3 1.499, H15 1.085
C3: C2 1.499, C4 1.528, O11 1.432, H16 1.096
C4: C3 1.528, C5 1.541, H17 1.092, H18 1.093
C5: C4 1.541, C6 1.505, B8 1.596, H19 1.095
C6: C5 1.505, C7 1.332, H20 1.086
C7: C6 1.332, H21 1.080, H22 1.082
B8: C5 1.596, O9 1.355, O10 1.366
O9: B8 1.355, H23 0.971
O10: B8 1.366, H24 0.960
O11: C3 1.432, C12 1.417
C12: O11 1.417, H25 1.092, H26 1.085, H27 1.091

Double bonds: C1=C2, C6=C7